## Isomers, calculated (isolated molecules, 298.15 K)

### C10H10N2O4S (±0.03 eV)

isomer                               enthalpy above the lowest of these (eV)
COC(=O)c1nc2ccc(S(C)(=O)=O)cc2[nH]1  0.000
CC(=O)Oc1ccc2nc(S(C)(=O)=O)[nH]c2c1  0.153
COC(=O)O/N=C/c1cc(S)c(C(C)=O)cn1     1.756

### C11H12O2S (±0.01 eV)

isomer                       enthalpy above the lowest of these (eV)
C=C[C@@H](O/C=C\S)Oc1ccccc1  0.000
C=C[C@@H](O/C=C/S)Oc1ccccc1  0.080

### C17H25NO3SSi (±0.014 eV)

isomer                                                     enthalpy above the lowest of these (eV)
COC(=O)C[Si](C)(C)[C@@H](C)[C@@H]1SC[C@H]1NC(=O)c1ccccc1   0.000
COC(=O)C[Si](C)(C)[C@@H](C)[C@H]1SC[C@@H]1NC(=O)c1ccccc1   0.178
COC(=O)C[Si](C)(C)[C@@H](C)[C@@H]1SC[C@@H]1NC(=O)c1ccccc1  0.223
COC(=O)C[Si](C)(C)[C@@H](C)[C@H]1SC[C@H]1NC(=O)c1ccccc1    0.234